# Computed bond strengths (isolated molecules, 298.15 K, ±0.4 kcal/mol)

## CCCC=CCC(C)=O

bond,radicals formed,bond dissociation enthalpy (kcal/mol)
C-H,CCCC=[C]CC(C)=O + [H],108.7
C-H,CCC[C]=CCC(C)=O + [H],108.2
C-H,[CH2]CCC=CCC(C)=O + [H],101.2
C-C,[CH2]CC + [CH]=CCC(C)=O,100.9
C-H,C[CH]CC=CCC(C)=O + [H],98.9
C-H,[CH2]C(=O)CC=CCCC + [H],96.1
C-C,[CH]=CCCC + [CH2]C(C)=O,95.0
C-C,[CH3] + [CH2]CC=CCC(C)=O,89.9
C-H,CC[CH]C=CCC(C)=O + [H],85.3
C-C,CCCC=CC[C]=O + [CH3],84.2
C-H,CCCC=C[CH]C(C)=O + [H],80.1
C-C,[CH2]C + [CH2]C=CCC(C)=O,74.3
C-C,[CH2]C=CCCC + C[C]=O,68.6

## CCCC=CCCl

bond,radicals formed,bond dissociation enthalpy (kcal/mol)
C-H,CCCC=[C]CCl + [H],108.7
C-H,CCC[C]=CCCl + [H],108.5
C-C,[CH2]CC + [CH]=CCCl,101.8
C-H,[CH2]CCC=CCCl + [H],101.4
C-C,[CH]=CCCC + [CH2]Cl,99.8
C-H,C[CH]CC=CCCl + [H],98.9
C-C,[CH3] + [CH2]CC=CCCl,89.9
C-H,CC[CH]C=CCCl + [H],85.3
C-H,CCCC=C[CH]Cl + [H],84.2
C-C,[CH2]C + [CH2]C=CCCl,74.1
C-Cl,[CH2]C=CCCC + [Cl],69.9

## CCCC=CCF

bond,radicals formed,bond dissociation enthalpy (kcal/mol)
C-H,CCCC=[C]CF + [H],110.3
C-H,CCC[C]=CCF + [H],108.2
C-C,[CH]=CCCC + [CH2]F,102.5
C-C,[CH2]CC + [CH]=CCF,101.5
C-H,[CH2]CCC=CCF + [H],101.3
C-H,C[CH]CC=CCF + [H],98.9
C-F,[CH2]C=CCCC + [F],97.5
C-C,[CH3] + [CH2]CC=CCF,89.8
C-H,CC[CH]C=CCF + [H],85.6
C-H,CCCC=C[CH]F + [H],84.6
C-C,[CH2]C + [CH2]C=CCF,74.4

## CCCC=CCN

bond,radicals formed,bond dissociation enthalpy (kcal/mol)
C-H,CCCC=[C]CN + [H],108.4
C-H,CCC[C]=CCN + [H],108.2
C-H,[CH2]CCC=CCN + [H],101.4
C-C,[CH2]CC + [CH]=CCN,100.8
N-H,CCCC=CC[NH] + [H],100.4
C-H,C[CH]CC=CCN + [H],99.0
C-C,[CH]=CCCC + [CH2]N,93.6
C-C,[CH3] + [CH2]CC=CCN,89.7
C-H,CC[CH]C=CCN + [H],85.4
C-H,CCCC=C[CH]N + [H],78.4
C-C,[CH2]C + [CH2]C=CCN,74.2
C-N,[CH2]C=CCCC + [NH2],70.8